Relaxed molecules: calculated positions (Å); atoms in no particular order

atom x y z
C1 -2.363 -0.035 -1.387
H2 -1.771 1.684 0.883
H3 -1.696 0.810 -1.550
H4 -0.365 -3.023 0.073
C5 -2.444 0.915 1.260
O6 4.252 2.541 0.328
H7 -3.390 0.273 -1.584
P8 -2.276 -0.660 0.334
C9 1.507 0.428 0.508
N10 3.603 1.563 0.683
H11 -0.235 -1.037 1.548
H12 1.899 -0.352 1.150
C13 2.262 1.477 0.171
C14 0.790 -2.037 -1.378
C15 -0.432 -0.880 0.482
C16 0.014 -2.076 -0.296
H17 -3.472 1.261 1.169
H18 1.174 -1.104 -1.767
H19 1.060 -2.946 -1.893
O20 4.020 0.682 1.425
H21 -2.243 0.742 2.316
H22 1.972 2.295 -0.463
H23 -2.111 -0.836 -2.079
O24 0.250 0.315 0.066

Bonds of each atom but hydrogen, with their lengths:
C1: H3 1.089, H7 1.090, P8 1.833, H23 1.088
C5: H2 1.089, P8 1.835, H17 1.088, H21 1.089
O6: N10 1.226
P8: C1 1.833, C5 1.835, C15 1.863
C9: H12 1.084, C13 1.336, O24 1.337
N10: O6 1.226, C13 1.438, O20 1.225
C13: C9 1.336, N10 1.438, H22 1.075
C14: C16 1.332, H18 1.081, H19 1.079
C15: P8 1.863, H11 1.095, C16 1.495, O24 1.437
C16: H4 1.085, C14 1.332, C15 1.495
O20: N10 1.225
O24: C9 1.337, C15 1.437

Double bonds: C9=C13, N10=O20, C14=C16

SMILES: C=C[C@@H](O/C=C/[N+](=O)[O-])P(C)C

Atoms in the order of the SMILES: C14, C16, C15, O24, C9, C13, N10, O20, O6, P8, C1, C5


atom x y z
H1 1.219 -1.223 -3.076
H2 -2.518 0.353 -0.644
H3 1.350 -1.815 2.848
O4 1.062 -0.550 -2.403
C5 -0.495 1.035 -0.661
C6 -1.830 0.863 -1.317
H7 1.168 -0.436 3.948
H8 -0.425 3.138 -0.729
H9 1.193 0.041 0.164
C10 1.124 -0.753 2.906
S11 -0.562 -0.416 2.355
H12 1.858 -0.179 2.342
C13 0.462 -1.172 -1.377
H14 -2.252 1.826 -1.594
C15 0.065 2.221 -0.431
O16 0.201 -2.347 -1.383
H17 1.024 2.304 0.061
H18 -1.745 0.253 -2.219
N19 -0.593 -0.954 0.765
H20 -0.505 -1.956 0.658
C21 0.200 -0.230 -0.215

Bonds of each atom but hydrogen, with their lengths:
O4: H1 0.965, C13 1.341
C5: C6 1.497, C15 1.332, C21 1.511
C6: H2 1.089, C5 1.497, H14 1.087, H18 1.092
C10: H3 1.087, H7 1.090, S11 1.805, H12 1.089
S11: C10 1.805, N19 1.679
C13: O4 1.341, O16 1.204, C21 1.519
C15: C5 1.332, H8 1.082, H17 1.081
O16: C13 1.204
N19: S11 1.679, H20 1.012, C21 1.454
C21: C5 1.511, H9 1.097, C13 1.519, N19 1.454

Double bonds: C5=C15, C13=O16

SMILES: C=C(C)[C@@H](NSC)C(=O)O

Atoms in the order of the SMILES: C15, C5, C6, C21, N19, S11, C10, C13, O16, O4


atom x y z
C1 0.818 -0.469 2.036
H2 1.384 1.339 3.007
C3 1.478 -0.800 -1.002
H4 1.218 -0.074 4.081
H5 -0.153 -1.639 0.120
H6 2.180 -1.350 -0.377
H7 -3.125 1.590 -1.097
F8 1.324 1.212 -2.235
H9 1.311 -1.367 -1.917
H10 2.311 1.163 -0.512
O11 0.378 0.172 0.930
H12 -4.167 0.165 -1.220
C13 0.175 -0.667 -0.236
C14 -3.172 0.548 -1.414
H15 -0.639 0.641 -1.658
H16 -2.957 0.508 -2.480
H17 -0.219 0.751 3.425
F18 3.290 0.286 -2.003
O19 -2.486 -0.999 0.288
O20 1.171 -1.619 2.036
C21 0.805 0.444 3.223
C22 2.119 0.512 -1.362
C23 -2.176 -0.257 -0.621
N24 -0.869 -0.093 -1.009

Bonds of each atom but hydrogen, with their lengths:
C1: O11 1.352, O20 1.203, C21 1.498
C3: H6 1.089, H9 1.089, C13 1.517, C22 1.504
F8: C22 1.373
O11: C1 1.352, C13 1.451
C13: C3 1.517, H5 1.086, O11 1.451, N24 1.420
C14: H7 1.090, H12 1.084, H16 1.088, C23 1.506
F18: C22 1.354
O19: C23 1.214
O20: C1 1.203
C21: C1 1.498, H2 1.088, H4 1.084, H17 1.088
C22: C3 1.504, F8 1.373, H10 1.088, F18 1.354
C23: C14 1.506, O19 1.214, N24 1.373
N24: C13 1.420, H15 1.006, C23 1.373

Double bonds: C1=O20, O19=C23

SMILES: CC(=O)N[C@@H](CC(F)F)OC(C)=O

Atoms in the order of the SMILES: C14, C23, O19, N24, C13, C3, C22, F8, F18, O11, C1, C21, O20


atom x y z
O1 -0.435 -1.374 0.437
H2 -2.271 -0.570 0.539
H3 -3.047 1.541 -0.293
H4 -0.025 1.030 -0.842
H5 2.286 0.702 2.368
C6 0.881 -1.301 -0.116
H7 1.476 -3.606 1.258
H8 0.817 -0.956 -1.155
H9 2.758 -0.218 0.172
C10 -1.282 -0.350 0.160
C11 -1.762 3.200 -0.912
H12 0.613 -0.093 2.359
H13 2.897 -3.092 -0.627
H14 0.659 -3.910 -1.002
O15 -2.130 2.370 -2.015
C16 1.806 -0.413 0.654
C17 -2.073 1.786 -0.701
Si18 1.510 -3.091 -0.121
H19 -2.488 3.955 -0.643
C20 -1.014 0.791 -0.478
H21 -0.725 3.512 -0.904
C22 1.554 0.090 1.862

Bonds of each atom but hydrogen, with their lengths:
O1: C6 1.429, C10 1.357
C6: O1 1.429, H8 1.097, C16 1.496, Si18 1.897
C10: O1 1.357, H2 1.082, C20 1.334
C11: O15 1.429, C17 1.463, H19 1.081, H21 1.083
O15: C11 1.429, C17 1.439
C16: C6 1.496, H9 1.085, C22 1.333
C17: H3 1.084, C11 1.463, O15 1.439, C20 1.470
Si18: C6 1.897, H7 1.472, H13 1.476, H14 1.473
C20: H4 1.081, C10 1.334, C17 1.470
C22: H5 1.080, H12 1.080, C16 1.333

Double bonds: C10=C20, C16=C22

SMILES: C=C[C@@H]([SiH3])O/C=C/[C@H]1CO1

Atoms in the order of the SMILES: C22, C16, C6, Si18, O1, C10, C20, C17, C11, O15


atom x y z
H1 0.579 0.224 2.143
O2 0.750 -0.497 -0.468
H3 2.188 -0.874 0.990
H4 0.587 1.008 -2.324
H5 -2.452 -0.449 1.136
C6 -0.312 0.436 1.557
C7 -0.443 1.228 -2.053
Cl8 -1.439 -0.071 -2.798
N9 -0.658 1.293 -0.634
H10 -0.777 2.151 -2.509
C11 -0.053 0.432 0.083
S12 -1.521 -0.847 2.010
H13 1.997 -2.062 -0.311
H14 -0.693 1.415 1.826
H15 0.785 -1.984 0.985
C16 1.467 -1.403 0.369

Bonds of each atom but hydrogen, with their lengths:
O2: C11 1.346, C16 1.427
C6: H1 1.087, C11 1.497, S12 1.820, H14 1.084
C7: H4 1.088, Cl8 1.798, N9 1.437, H10 1.082
Cl8: C7 1.798
N9: C7 1.437, C11 1.273
C11: O2 1.346, C6 1.497, N9 1.273
S12: H5 1.338, C6 1.820
C16: O2 1.427, H3 1.089, H13 1.085, H15 1.087

Double bond: N9=C11

SMILES: CO/C(CS)=N\CCl

Atoms in the order of the SMILES: C16, O2, C11, C6, S12, N9, C7, Cl8


atom x y z
C1 1.609 -0.834 -0.527
C2 -1.200 1.438 -2.528
C3 -1.355 -0.090 0.848
H4 -1.857 -0.421 -3.577
H5 3.684 0.910 2.217
H6 -0.378 -1.539 2.093
H7 -0.725 2.489 -0.587
C8 -0.310 -1.196 1.062
H9 -1.123 0.765 1.486
C10 -2.733 -0.582 1.252
H11 3.272 -0.447 -1.823
H12 -1.034 2.169 -3.299
O13 -2.994 -1.691 1.629
H14 -0.570 -2.041 0.426
C15 -1.605 0.159 -2.710
H16 -4.497 -0.002 1.415
H17 1.025 -1.321 -1.298
C18 2.874 -0.339 -0.825
C19 1.078 -0.708 0.755
C20 3.104 0.425 1.443
O21 -3.657 0.394 1.153
C22 1.839 -0.072 1.736
H23 4.609 0.676 -0.067
O24 -1.711 -0.484 -1.514
C25 3.624 0.293 0.161
C26 -1.044 1.608 -1.113
C27 -1.365 0.418 -0.550
H28 1.440 0.026 2.738

Bonds of each atom but hydrogen, with their lengths:
C1: H17 1.083, C18 1.391, C19 1.393
C2: H12 1.075, C15 1.354, C26 1.434
C3: C8 1.537, H9 1.092, C10 1.518, C27 1.487
C8: C3 1.537, H6 1.089, H14 1.089, C19 1.503
C10: C3 1.518, O13 1.200, O21 1.348
O13: C10 1.200
C15: C2 1.354, H4 1.073, O24 1.362
C18: C1 1.391, H11 1.080, C25 1.391
C19: C1 1.393, C8 1.503, C22 1.395
C20: H5 1.082, C22 1.390, C25 1.390
O21: C10 1.348, H16 0.965
C22: C19 1.395, C20 1.390, H28 1.083
O24: C15 1.362, C27 1.365
C25: C18 1.391, C20 1.390, H23 1.081
C26: C2 1.434, H7 1.075, C27 1.355
C27: C3 1.487, O24 1.365, C26 1.355

Double bond: C10=O13
Aromatic bonds: C1:C18, C1:C19, C2:C15, C2:C26, C15:O24, C18:C25, C19:C22, C20:C22, C20:C25, O24:C27, C26:C27

SMILES: O=C(O)[C@@H](Cc1ccccc1)c1ccco1

Atoms in the order of the SMILES: O13, C10, O21, C3, C8, C19, C1, C18, C25, C20, C22, C27, C26, C2, C15, O24